## Computed vibrations (isolated molecules, harmonic)

### COC[C@H]1CCC=C[C@@H]1c1ccc(Cl)cc1, C14H17ClO

Frequencies (harmonic, cm-1): 31, 40, 58, 74, 101, 114, 166, 174, 226, 234, 242, 302, 322, 350, 373, 402, 416, 429, 458, 541, 556, 614, 644, 674, 726, 732, 750, 830, 842, 845, 863, 902, 941, 954, 965, 973, 984, 993, 1032, 1036, 1065, 1079, 1112, 1119, 1120, 1139, 1168, 1182, 1195, 1199, 1220, 1222, 1234, 1260, 1275, 1286, 1303, 1317, 1327, 1356, 1376, 1382, 1398, 1417, 1426, 1443, 1481, 1484, 1499, 1500, 1512, 1526, 1529, 1620, 1645, 1700, 2974, 2993, 3006, 3013, 3014, 3036, 3039, 3048, 3063, 3088, 3139, 3148, 3170, 3176, 3177, 3209, 3210
Zero-point energy: 733 kJ/mol
Entropy at 298.15 K (vibrations below 60 cm^-1 counted as 60): 519.7 J/(mol K)
Rotational constants (GHz): 0.765, 0.265, 0.212

### COc1ccc([C@H]2C=CCC[C@@H]2C#N)cc1, C14H15NO

Frequencies (harmonic, cm-1): 35, 47, 59, 96, 126, 135, 183, 208, 229, 270, 282, 309, 358, 383, 423, 440, 457, 507, 527, 545, 568, 593, 647, 678, 728, 745, 783, 826, 841, 844, 880, 902, 946, 954, 979, 989, 1008, 1031, 1041, 1059, 1083, 1097, 1104, 1129, 1183, 1183, 1198, 1213, 1221, 1228, 1252, 1278, 1295, 1301, 1316, 1338, 1356, 1364, 1381, 1390, 1425, 1456, 1480, 1485, 1500, 1507, 1518, 1554, 1629, 1665, 1702, 2289, 3016, 3022, 3022, 3040, 3051, 3075, 3091, 3104, 3157, 3159, 3172, 3177, 3178, 3205, 3222
Zero-point energy: 679 kJ/mol
Entropy at 298.15 K (vibrations below 60 cm^-1 counted as 60): 499.7 J/(mol K)
Rotational constants (GHz): 1.145, 0.290, 0.249

### COc1ccc([C@H]2C=CCC[C@H]2C=O)cc1, C14H16O2

Frequencies (harmonic, cm-1): 41, 48, 60, 72, 104, 138, 174, 199, 228, 264, 286, 317, 349, 370, 390, 428, 457, 477, 513, 545, 559, 617, 648, 682, 743, 747, 783, 825, 829, 851, 884, 901, 934, 951, 964, 985, 994, 1027, 1032, 1064, 1076, 1083, 1109, 1129, 1132, 1166, 1183, 1199, 1209, 1214, 1235, 1248, 1279, 1292, 1303, 1329, 1333, 1337, 1369, 1379, 1394, 1423, 1426, 1455, 1480, 1485, 1502, 1507, 1518, 1552, 1626, 1661, 1702, 1773, 2921, 3020, 3022, 3032, 3035, 3054, 3066, 3083, 3091, 3151, 3158, 3172, 3172, 3184, 3205, 3220
Zero-point energy: 707 kJ/mol
Entropy at 298.15 K (vibrations below 60 cm^-1 counted as 60): 506.0 J/(mol K)
Rotational constants (GHz): 0.989, 0.316, 0.270